## Geometry, computed (gas phase, Å, at the energy minimum)

### NCCO/C=C/B(O)O, C4H10BNO3

Rotational constants (GHz): 5.072, 0.553, 0.519

19
NCCO/C=C/B(O)O
C -2.339 0.435 -1.462
O 3.249 0.422 1.825
O 3.356 -1.879 1.439
H 4.067 0.211 2.277
B 2.687 -0.693 1.271
C 0.763 0.626 0.385
C 1.356 -0.574 0.496
H 0.892 -1.443 0.045
H -2.852 -0.358 -2.007
H -1.318 -0.904 -0.133
C -1.077 -0.141 -0.876
H -4.059 1.294 -0.767
H 2.915 -2.621 1.028
H -2.743 1.642 0.120
O -0.385 0.932 -0.243
N -3.209 0.901 -0.389
H 1.203 1.510 0.826
H -0.442 -0.573 -1.652
H -2.064 1.213 -2.183

### NCCO/C=C/[C@H]1CO1, C6H11NO2

Rotational constants (GHz): 6.498, 0.578, 0.562

20
NCCO/C=C/[C@H]1CO1
H 1.064 0.848 0.990
H -1.673 1.047 3.090
O -0.804 -0.878 3.303
H -0.738 0.762 4.653
H 1.429 0.131 -1.144
H 0.485 -1.175 -4.333
C 0.315 0.159 1.352
C 0.228 -0.021 2.818
C 0.417 0.424 -1.435
H -0.784 0.566 -3.182
H 0.003 -1.727 -2.883
H 0.913 0.998 -3.411
N 0.614 -1.061 -3.337
H 1.174 -0.150 3.333
H 0.228 1.451 -1.110
C -0.885 0.517 3.609
C 0.244 0.287 -2.925
O -0.522 -0.449 -0.823
H -1.220 -1.215 0.908
C -0.489 -0.517 0.526

### NCCO/C=C/c1ccc(Cl)cc1, C10H12ClNO

Rotational constants (GHz): 3.484, 0.196, 0.190

25
NCCO/C=C/c1ccc(Cl)cc1
C 3.783 0.910 -0.933
C 0.277 -0.171 -0.113
H 3.785 1.642 2.374
C 2.491 0.410 -1.040
C 3.412 1.304 1.419
C -0.738 0.118 0.713
H -1.711 -2.095 -0.374
C 2.127 0.796 1.297
H -2.101 -0.687 -1.400
H -0.619 0.772 1.565
H 0.112 -0.789 -0.984
H 2.137 0.066 -2.003
H 4.433 0.954 -1.793
O -2.013 -0.317 0.628
H -4.365 0.373 0.144
H -3.979 -1.989 0.602
C 4.233 1.359 0.299
N -4.565 -0.295 -0.588
H 1.511 0.726 2.182
H -5.554 -0.495 -0.545
Cl 5.842 1.980 0.450
H -4.028 -2.226 -1.147
C 1.636 0.353 0.064
C -2.318 -1.190 -0.455
C -3.787 -1.508 -0.363

### NCO/C=C/C(F)(F)F, C4H6F3NO

Rotational constants (GHz): 4.164, 0.658, 0.635

15
NCO/C=C/C(F)(F)F
H 1.525 2.259 2.160
C -0.508 -0.519 -0.914
H 2.011 0.796 2.720
C -0.863 -0.163 0.325
F -1.685 -0.481 -2.935
H 1.217 1.401 -0.021
C -1.474 -1.192 -1.815
F -1.023 -2.392 -2.216
O -0.100 0.445 1.242
H -1.858 -0.355 0.699
N 1.957 1.384 1.902
H 1.747 -0.188 0.586
C 1.256 0.748 0.851
H 0.468 -0.350 -1.338
F -2.669 -1.392 -1.248

### NCO/C=C\C(F)(F)F, C4H6F3NO

Rotational constants (GHz): 3.660, 0.814, 0.801

15
NCO/C=C\C(F)(F)F
H -0.787 0.049 -1.580
C 0.257 -1.911 -0.478
C -0.211 1.649 -0.339
H -0.678 -2.355 1.260
H 0.043 -1.990 -1.544
F 1.912 2.074 0.600
C 0.591 2.157 0.808
O 0.623 -0.545 -0.189
H -1.705 -1.927 0.054
N -0.845 -2.410 0.266
F 0.311 3.448 1.035
H -0.829 2.363 -0.857
F 0.341 1.497 1.948
C -0.175 0.379 -0.745
H 1.150 -2.477 -0.239